Effects of one substituent, calculated (gas phase, 298.15 K, ±0.5 kcal/mol)

Bond dissociation enthalpy:

{"substituent": "acetamido", "molecule": "CC(=O)NCC(=O)OCS", "product": "CC(=O)NCC(=O)O[CH]S + [H]", "bond_dissociation_enthalpy_kcal_per_mol": 96.4}
{"substituent": "ethyl", "molecule": "CCCC(=O)OCS", "product": "CCCC(=O)O[CH]S + [H]", "bond_dissociation_enthalpy_kcal_per_mol": 96.8}
{"substituent": "cyano", "molecule": "N#CCC(=O)OCS", "product": "N#CCC(=O)O[CH]S + [H]", "bond_dissociation_enthalpy_kcal_per_mol": 97.2}
{"substituent": "mercapto", "molecule": "O=C(CS)OCS", "product": "O=C(CS)O[CH]S + [H]", "bond_dissociation_enthalpy_kcal_per_mol": 97.3}
{"substituent": "trimethylsilyl", "molecule": "C[Si](C)(C)CC(=O)OCS", "product": "C[Si](C)(C)CC(=O)O[CH]S + [H]", "bond_dissociation_enthalpy_kcal_per_mol": 97.3}

{"substituent": "methoxy", "molecule": "COCCCCC(C)=O", "product": "CO[CH]CCCC(C)=O + [H]", "bond_dissociation_enthalpy_kcal_per_mol": 93.8}
{"substituent": "2-oxopropyl", "molecule": "CC(=O)CCCCCC(C)=O", "product": "CC(=O)C[CH]CCCC(C)=O + [H]", "bond_dissociation_enthalpy_kcal_per_mol": 98.0}
{"substituent": "propargyl", "molecule": "C#CCCCCCC(C)=O", "product": "C#CC[CH]CCCC(C)=O + [H]", "bond_dissociation_enthalpy_kcal_per_mol": 100.1}
{"substituent": "H", "molecule": "CCCCC(C)=O", "product": "[CH2]CCCC(C)=O + [H]", "bond_dissociation_enthalpy_kcal_per_mol": 101.3}
{"substituent": "trifluoromethyl", "molecule": "CC(=O)CCCCC(F)(F)F", "product": "CC(=O)CCC[CH]C(F)(F)F + [H]", "bond_dissociation_enthalpy_kcal_per_mol": 102.2}

Oxime formation with NO:

{"substituent": "trifluoromethoxy", "molecule": "O=C(COC(F)(F)F)c1ccco1", "product": "ON=C(COC(F)(F)F)c1ccco1 + O", "reaction_enthalpy_kcal_per_mol": -12.8}
{"substituent": "cyclobutyl", "molecule": "O=C(CC1CCC1)c1ccco1", "product": "ON=C(CC1CCC1)c1ccco1 + O", "reaction_enthalpy_kcal_per_mol": -10.7}
{"substituent": "H", "molecule": "CC(=O)c1ccco1", "product": "CC(=NO)c1ccco1 + O", "reaction_enthalpy_kcal_per_mol": -10.6}
{"substituent": "benzyl", "molecule": "O=C(CCc1ccccc1)c1ccco1", "product": "ON=C(CCc1ccccc1)c1ccco1 + O", "reaction_enthalpy_kcal_per_mol": -10.5}
{"substituent": "chloromethyl", "molecule": "O=C(CCCl)c1ccco1", "product": "ON=C(CCCl)c1ccco1 + O", "reaction_enthalpy_kcal_per_mol": -10.4}